## Conformers of C#C[C@@]12O[C@@H](NO)C[C@@H]1CCCCC[C@@H]2Nc1cnc(B(O)O)[nH]1 (calculated, gas phase, atoms numbered as in the SMILES, hydrogens last, machine-learned potential, ±0.004 eV)

conformer: shape, relative energy (eV)
1: O4-C5-N6-O7 59°; C5-N6-O7-H28 -50°; C14-C15-N16-C17 -55°; C15-N16-C17-C18 149°; N19-C20-B21-O22 1°; hydrogen bond N24-H···O4 1.86 Å, 0.000
2: O4-C5-N6-O7 -81°; C5-N6-O7-H28 113°; C14-C15-N16-C17 109°; C15-N16-C17-C18 -114°; N19-C20-B21-O22 0°, 0.182
3: O4-C5-N6-O7 58°; C5-N6-O7-H28 125°; C14-C15-N16-C17 65°; C15-N16-C17-C18 10°; N19-C20-B21-O22 -180°, 0.193
4: O4-C5-N6-O7 -165°; C5-N6-O7-H28 56°; C14-C15-N16-C17 155°; C15-N16-C17-C18 162°; N19-C20-B21-O22 -177°, 0.242
5: O4-C5-N6-O7 -165°; C5-N6-O7-H28 -125°; C14-C15-N16-C17 74°; C15-N16-C17-C18 179°; N19-C20-B21-O22 -1°; hydrogen bond N16-H···O4 2.08 Å, 0.302